Reaction thermochemistry, computed (isolated molecules, 298.15 K, machine-learned potential, ±3 kJ/mol)

reaction,reaction enthalpy (kJ/mol),Gibbs energy of reaction (kJ/mol)
[SiH3]c1cc(Cc2ccccc2)on1 + O[N+](=O)[O-] = O=[N+]([O-])c1ccccc1Cc1cc([SiH3])no1 + O,-116.8,-107.9
[SiH3]c1cc(Cc2ccccc2)on1 + C = Cc1cc([SiH3])no1 + Cc1ccccc1,10.1,-3.3
C#CCC(N)CC(N)=O + C = C#CCCN + CCC(N)=O,34.0,19.0
C#CCC(N)CC(N)=O + ClCl = C#CC(Cl)C(N)CC(N)=O + Cl,-113.1,-110.1
O=C1NC(=O)C(CF)C1[SiH3] + ClCl = O=C1NC(=O)C(Cl)(CF)C1[SiH3] + Cl,-111.8,-106.9
O=C1NC(=O)C(CF)C1[SiH3] + ClCl = O=C1NC(=O)C([SiH3])(Cl)C1CF + Cl,-99.0,-93.2
NCC1CCCC(C=O)O1 + C = C=O + CC1CCCC(CN)O1,32.3,29.3
NCC1CCCC(C=O)O1 + ClCl = NCC1CCCC(Cl)(C=O)O1 + Cl,-140.8,-136.7
O=C1CC(O)CCN1c1ccccc1 = O=C1CCN(c2ccccc2)C(=O)C1 + [H][H],63.2,25.5
O=C1CC(O)CCN1c1ccccc1 + O[N+](=O)[O-] = O=C1CC(O)CCN1c1ccccc1[N+](=O)[O-] + O,-117.9,-110.3
N#CC1CC1(N)C#Cc1ncnn1C(F)F + C = C#Cc1ncnn1C(F)F + CC1(N)CC1C#N,26.6,16.6
N#CC1CC1(N)C#Cc1ncnn1C(F)F + O[N+](=O)[O-] = N#CC1CC1(N)C#Cc1nc([N+](=O)[O-])nn1C(F)F + O,-84.3,-78.0
CC#CC1CCC(CC(C)=O)CC1 + CO = CC#CC1CCC(CC(C)(O)OC)CC1,-28.1,32.5
CC#CC1CCC(CC(C)=O)CC1 + ClCl = CC#CC1CCC(CC(=O)CCl)CC1 + Cl,-103.8,-99.9
C#CC=CCOC + O = C#CC(O)CCOC,-35.3,14.5
C#CC=CCOC + C = C#CC=CC + COC,15.6,9.1